## Proton affinities of C=CCOC(=O)c1cccc(C(=O)OC)c1 (calculated, isolated molecules, 298.15 K, machine-learned potential, ±0.6 kcal/mol)

ion formed	atom	proton affinity (kcal/mol)
C=CCOC(=[OH+])c1cccc(C(=O)OC)c1	O	204.5
C=CCOC(=O)c1cccc(C(=[OH+])OC)c1	O	202.7
C=CC[OH+]C(=O)c1cccc(C(=O)OC)c1	O	184.8
C=CCOC(=O)c1cccc(C(=O)[OH+]C)c1	O	180.6